## Calculated geometry and vibrations (isolated molecules, Å, at the energy minimum)

### NC[C@H](COC(F)(F)F)CC(=O)O, C6H10F3NO3

Vibrational wavenumbers, cm⁻¹: 13, 37, 52, 60, 86, 129, 156, 188, 201, 242, 252, 353, 386, 434, 441, 471, 526, 545, 626, 630, 648, 661, 692, 838, 872, 885, 895, 942, 966, 1032, 1085, 1096, 1136, 1153, 1172, 1190, 1193, 1251, 1269, 1290, 1309, 1314, 1332, 1364, 1377, 1430, 1439, 1447, 1469, 1516, 1533, 1663, 1815, 3016, 3049, 3051, 3055, 3072, 3098, 3141, 3507, 3593, 3773
Zero-point energy: 110.7 kcal/mol
Entropy at 298.15 K (vibrations below 60 cm^-1 counted as 60): 494.4 J/(mol K)
Rotational constants (GHz): 1.119, 0.384, 0.317

23
NC[C@H](COC(F)(F)F)CC(=O)O C6H10F3NO3
C 0.3677 0.0606 -0.0743
O 1.3266 0.7008 -2.6740
C -0.5384 0.0223 1.1361
H -0.9919 -0.9639 1.2526
H 2.8918 0.5179 0.9223
C -0.3854 -0.3477 -1.3305
C -2.4441 1.1316 1.9334
H 1.2243 -1.8323 0.4666
H 0.7249 1.0845 -0.2033
C 1.5744 -0.8413 0.1660
H 0.0198 0.2772 2.0331
H 2.1150 -0.9592 -0.7772
N 2.3997 -0.3052 1.2455
H 0.2941 -0.2877 -4.4361
H 3.1063 -0.9745 1.5169
C 0.3554 -0.0052 -2.5924
F -1.8562 1.5540 3.0581
O -0.2176 -0.5768 -3.6703
F -3.3581 2.0209 1.5860
H -0.6044 -1.4176 -1.3368
F -3.0705 -0.0129 2.2395
O -1.5849 0.9916 0.9219
H -1.3484 0.1631 -1.3831

### CC(=O)[C@H]1CCC=C[C@@H]1[S@@](C)=O, C9H14O2S

Vibrational wavenumbers, cm⁻¹: 42, 72, 87, 132, 142, 157, 185, 222, 245, 268, 282, 310, 359, 400, 408, 453, 544, 586, 597, 663, 699, 734, 782, 859, 882, 926, 948, 960, 974, 986, 989, 1006, 1036, 1068, 1095, 1103, 1123, 1179, 1182, 1222, 1234, 1274, 1299, 1318, 1332, 1372, 1378, 1384, 1411, 1430, 1454, 1474, 1476, 1483, 1486, 1499, 1697, 1774, 3022, 3033, 3040, 3042, 3043, 3049, 3071, 3090, 3117, 3147, 3152, 3160, 3165, 3176
Zero-point energy: 135.8 kcal/mol
Entropy at 298.15 K (vibrations below 60 cm^-1 counted as 60): 468.3 J/(mol K)
Rotational constants (GHz): 0.955, 0.835, 0.529

26
CC(=O)[C@H]1CCC=C[C@@H]1[S@@](C)=O C9H14O2S
C -1.9844 0.0139 -0.0690
C 0.4854 0.4752 0.2165
H -3.2985 1.5230 0.5257
H 3.0224 -0.5837 1.1024
C 1.8255 0.1817 -0.4497
H -0.0154 2.0100 -1.1902
H -1.5711 3.2555 0.2010
H 0.8905 2.6000 0.1981
H -2.0256 -2.8492 -0.8963
H -2.7958 -0.6833 -0.2442
C -0.5887 -0.4787 -0.2937
C -2.2654 1.2489 0.3521
H 3.9434 0.2343 -0.1877
C -1.0016 -3.1316 -0.6569
H -0.3936 -0.6947 -1.3476
H 3.0231 1.1776 1.0181
O 1.8783 -0.0452 -1.6385
C 0.0926 1.9209 -0.1071
C 3.0447 0.2659 0.4196
H -0.9764 -4.1469 -0.2703
H -1.0562 2.4284 1.6512
H -0.3527 -3.0377 -1.5257
S -0.3600 -2.0525 0.6260
O 1.1044 -2.3005 0.6888
H 0.5899 0.3738 1.3008
C -1.2150 2.2950 0.5768

### CS/C=C/COC(C)=O, C6H10O2S

Vibrational wavenumbers, cm⁻¹: 34, 48, 51, 84, 121, 141, 151, 202, 287, 318, 374, 424, 518, 612, 656, 738, 790, 831, 862, 962, 980, 983, 1000, 1007, 1057, 1072, 1131, 1255, 1270, 1317, 1325, 1362, 1395, 1416, 1478, 1481, 1488, 1492, 1496, 1668, 1795, 3052, 3066, 3086, 3143, 3143, 3143, 3153, 3156, 3168, 3181
Zero-point energy: 95.7 kcal/mol
Entropy at 298.15 K (vibrations below 60 cm^-1 counted as 60): 447.2 J/(mol K)
Rotational constants (GHz): 2.707, 0.607, 0.541

19
CS/C=C/COC(C)=O C6H10O2S
C 1.3962 0.2420 0.5528
H -0.9073 1.9964 -2.6823
S 1.8126 -2.4471 0.5214
H -1.5237 3.3595 -1.7605
C 0.6665 1.4806 0.9495
C -1.5687 2.2786 -1.8651
H 2.3008 0.3577 -0.0324
H -0.1188 1.2595 1.6682
C -1.0993 1.6153 -0.6050
H 1.3391 2.2309 1.3566
C 0.4274 -3.5995 0.4829
C 0.9484 -0.9735 0.8776
O 0.0827 2.1232 -0.2066
H -0.2635 -3.3477 -0.3167
H -0.0903 -3.6056 1.4391
H -2.5806 1.9580 -2.0846
H 0.8462 -4.5858 0.3003
H 0.0174 -1.0841 1.4230
O -1.6852 0.7415 -0.0181